Bonds broken and formed, computed (isolated molecules, 298.15 K, bond dissociation enthalpies in kcal/mol, ±0.5 kcal/mol)

OC(O)(S)CC(F)F + chlorine, ClCl → hydrogen chloride, Cl + OC(O)(S)C(Cl)C(F)F: ΔH -24.1 kcal/mol
  broken: H-C in OC(O)(S)CC(F)F 103.5, Cl-Cl in chlorine, ClCl 57.8
  formed: H-Cl in hydrogen chloride, Cl 103.0, C-Cl in OC(O)(S)C(Cl)C(F)F 82.4